Electron affinities of radicals (computed, gas phase, 298.15 K, machine-learned potential, ±0.5 kcal/mol):

radical	anion	electron affinity (kcal/mol)
COC(Cc1ccc(C)cc1)=NCC[NH]	COC(Cc1ccc(C)cc1)=NCC[NH-]	25.5
CCN1CCC(N(C)C)[CH]C1=O	CCN1CCC(N(C)C)[CH-]C1=O	36.2
COC1=N[N]C([N+](=O)[O-])=C1	COc1cc([N+](=O)[O-])[n-]n1	81.9